## Proton affinities (computed, gas phase, 298.15 K, ±1.8 kJ/mol)

### C=CPCC(N)=O

ion formed,atom,proton affinity (kJ/mol)
C=C[PH2+]CC(N)=O,P,920.2
C=CPCC(N)=[OH+],O,897.0

### C=CPCCCO

ion formed,atom,proton affinity (kJ/mol)
C=C[PH2+]CCCO,P,946.1

### C=CPCOC(F)(F)F

ion formed,atom,proton affinity (kJ/mol)
C=C[PH2+]COC(F)(F)F,P,850.4
C=CPC[OH+]C(F)(F)F,O,726.8

### C=CPCS

ion formed,atom,proton affinity (kJ/mol)
C=C[PH2+]CS,P,891.3
C=CPC[SH2+],S,801.7

### CC#CCPc1ccc(C#N)cc1

ion formed,atom,proton affinity (kJ/mol)
CC#CC[PH2+]c1ccc(C#N)cc1,P,883.5
CC#CCPc1ccc(C#[NH+])cc1,N,822.7

### CC#CPC

ion formed,atom,proton affinity (kJ/mol)
CC#C[PH2+]C,P,900.0

### CC#CPCOC(C)=O

ion formed,atom,proton affinity (kJ/mol)
CC#C[PH2+]COC(C)=O,P,904.6
CC#CPCOC(C)=[OH+],O,853.5
CC#CPC[OH+]C(C)=O,O,781.1

### CC(=O)CCP

ion formed,atom,proton affinity (kJ/mol)
CC(=O)CC[PH3+],P,904.1
CC(=[OH+])CCP,O,845.1